# Computed isomers (isolated molecules, 298.15 K)

## C3H8BrOP (±1.2 kJ/mol)

| isomer | relative enthalpy (kJ/mol) |
| --- | --- |
| OCC[P@H]CBr | 184.1 |
| CP(C)(=O)CBr | 0.0 |

## C13H16 (±1 kJ/mol)

| isomer | relative enthalpy (kJ/mol) |
| --- | --- |
| C/C=C\[C@H]1C[C@H]1c1ccc(C)cc1 | 4.9 |
| C/C=C\[C@H]1C[C@@H]1c1ccc(C)cc1 | 3.5 |
| C/C=C/[C@H]1C[C@H]1c1ccc(C)cc1 | 0.3 |
| C/C=C/[C@H]1C[C@@H]1c1ccc(C)cc1 | 0.0 |

## C22H33N (±4 kJ/mol)

| isomer | relative enthalpy (kJ/mol) |
| --- | --- |
| c1ccc2c(c1)[C@H](NCC1CCCCCCC1)[C@@H]1CCCC[C@H]21 | 15.8 |
| c1ccc2c(c1)CCC[C@H]2CC[C@@H]1CCCC[C@H]2CNCC[C@H]12 | 0.0 |

## C9H12N2OS (±1 kJ/mol)

| isomer | relative enthalpy (kJ/mol) |
| --- | --- |
| Cc1ccccc1/C=N\O[C@H](N)S | 9.2 |
| Cc1ccccc1/C=N/O[C@H](N)S | 0.0 |

## C15H20N2O2S2 (±1.3 kJ/mol)

| isomer | relative enthalpy (kJ/mol) |
| --- | --- |
| O=C[C@H]1SCO[C@@H](Sc2ccncc2)[C@@H]1CN1CCCC1 | 5.1 |
| O=C[C@H]1SCO[C@@H](Sc2ccncc2)[C@H]1CN1CCCC1 | 3.5 |
| O=C[C@H]1SCO[C@H](Sc2ccncc2)[C@@H]1CN1CCCC1 | 1.9 |
| O=C[C@H]1SCO[C@H](Sc2ccncc2)[C@H]1CN1CCCC1 | 0.0 |

## C4H8BNO4 (±0.8 kJ/mol)

| isomer | relative enthalpy (kJ/mol) |
| --- | --- |
| CC(=O)N[C@H]1O[C@H]1B(O)O | 0.8 |
| CC(=O)N[C@H]1O[C@@H]1B(O)O | 0.0 |

## C6H3F3N2O2 (±2 kJ/mol)

| isomer | relative enthalpy (kJ/mol) |
| --- | --- |
| O=[N+]([O-])c1cnccc1C(F)(F)F | 27.8 |
| O=[N+]([O-])c1ccc(C(F)(F)F)nc1 | 0.0 |

## C12H14O2 (±1 kJ/mol)

| isomer | relative enthalpy (kJ/mol) |
| --- | --- |
| O[C@H]1C=CCC[C@H]1Oc1ccccc1 | 1.9 |
| O[C@H]1C=CCC[C@@H]1Oc1ccccc1 | 0.0 |